Geometry, computed (isolated molecules, Å, at the energy minimum)

36
C16H12N6O2
H -7.63 2.04 0.41
C 2.37 -1.19 -0.61
N -2.47 -0.13 -1.18
N 2.45 -0.25 0.39
C -1.25 -0.65 -1.64
H -0.04 -2.17 -4.41
H 2.04 -2.15 -3.02
C 4.64 -0.82 1.37
C -0.09 -0.63 -0.86
N -6.26 1.05 -0.74
H -3.28 -0.26 -1.76
C 1.11 -1.73 -2.66
H -0.14 -0.23 0.14
C -1.22 -1.20 -2.92
C 5.58 -0.50 2.34
H 6.49 -1.09 2.42
H 4.80 -1.64 0.69
C -4.53 1.76 1.21
N 5.47 0.50 3.22
C -2.69 0.59 -0.05
C -4.13 1.02 0.10
C 3.49 -0.04 1.30
O -1.87 0.90 0.79
C 3.35 1.01 2.21
C -0.05 -1.74 -3.42
H 1.69 0.40 0.45
H -2.13 -1.21 -3.51
C 4.36 1.24 3.13
C 1.09 -1.17 -1.38
H -3.81 2.02 1.98
O 3.26 -1.97 -0.87
H 4.27 2.05 3.84
N -5.79 2.13 1.34
H 2.47 1.64 2.20
N -4.99 0.68 -0.85
C -6.59 1.75 0.34
SMILES: O=C(Nc1ccncc1)c1cccc(NC(=O)c2cncnn2)c1